# Tautomeric equilibria (computed, isolated molecules, 298.15 K, ±2 kJ/mol)

tautomer A: tautomer B; ΔH (A to B) (kJ/mol); ΔG (A to B) (kJ/mol)
- CS(=O)(=O)C1=CC=CCC1=S: CS(=O)(=O)c1ccccc1S; -118.2; -115.4
- C=C(O)c1ccccc1SC: CSc1ccccc1C(C)=O; -34.8; -39.4
- CSc1ccccc1C(=N)O: CSc1ccccc1C(N)=O; -50.6; -51.2